## Conformers, calculated (gas phase, atoms numbered as in the SMILES, hydrogens last, machine-learned potential, ±0.1 kcal/mol)

### C[C@@]1(OC(=O)c2ccco2)CCCO1

conformer	shape	energy above the lowest (kcal/mol)
1	C1-C2-O3-C4 66°; C2-O3-C4-O5 0°; O3-C4-C6-C7 2°	0.00
2	C1-C2-O3-C4 66°; C2-O3-C4-O5 -1°; O3-C4-C6-C7 180°	0.08
3	C1-C2-O3-C4 -175°; C2-O3-C4-O5 -5°; O3-C4-C6-C7 -1°	0.82
4	C1-C2-O3-C4 -63°; C2-O3-C4-O5 5°; O3-C4-C6-C7 -180°	1.20

### C[C@@]1(OC(=O)c2ccnnc2)CCC[C@@]1(N)C(F)F

conformer	shape	energy above the lowest (kcal/mol)
1	C1-C2-O3-C4 69°; C2-O3-C4-O5 1°; O3-C4-C6-C7 -172°; C14-C15-N16-H32 67°; C14-C15-C17-F18 179°	0.00
2	C1-C2-O3-C4 69°; C2-O3-C4-O5 2°; O3-C4-C6-C7 7°; C14-C15-N16-H32 67°; C14-C15-C17-F18 180°	0.09
3	C1-C2-O3-C4 70°; C2-O3-C4-O5 1°; O3-C4-C6-C7 -178°; C14-C15-N16-H32 69°; C14-C15-C17-F18 -69°	1.22
4	C1-C2-O3-C4 70°; C2-O3-C4-O5 3°; O3-C4-C6-C7 12°; C14-C15-N16-H32 -176°; C14-C15-C17-F18 172°	2.25
5	C1-C2-O3-C4 -63°; C2-O3-C4-O5 3°; O3-C4-C6-C7 180°; C14-C15-N16-H32 -66°; C14-C15-C17-F18 -62°	3.37

### C[C@@]1(OC(=O)c2cnccn2)C[C@@H]2SCC[C@@]2(C(F)F)N1

conformer	shape	energy above the lowest (kcal/mol)
1	C1-C2-O3-C4 -70°; C2-O3-C4-O5 4°; O3-C4-C6-C7 -175°; C16-C17-C18-F19 -23°; hydrogen bond N21-H···O5 2.21 Å	0.00
2	C1-C2-O3-C4 -70°; C2-O3-C4-O5 1°; O3-C4-C6-C7 -1°; C16-C17-C18-F19 95°; hydrogen bond N21-H···O5 2.19 Å	1.78
3	C1-C2-O3-C4 -74°; C2-O3-C4-O5 2°; O3-C4-C6-C7 19°; C16-C17-C18-F19 75°; hydrogen bond N21-H···O5 2.16 Å	1.88
4	C1-C2-O3-C4 68°; C2-O3-C4-O5 1°; O3-C4-C6-C7 175°; C16-C17-C18-F19 -34°	2.00
5	C1-C2-O3-C4 72°; C2-O3-C4-O5 -4°; O3-C4-C6-C7 -16°; C16-C17-C18-F19 78°	2.44